# Bond dissociation enthalpy by substituent, computed (isolated molecules, 298.15 K, ±0.02 eV)

substituent	molecule	product	bond dissociation enthalpy (eV)
4-fluorophenyl	CC#CC(Cc1ccc(F)cc1)OC(C)=O	[CH2]C(=O)OC(C#CC)Cc1ccc(F)cc1 + [H]	4.272
4-aminophenyl	CC#CC(Cc1ccc(N)cc1)OC(C)=O	[CH2]C(=O)OC(C#CC)Cc1ccc(N)cc1 + [H]	4.272
H	CC#CC(C)OC(C)=O	[CH2]C(=O)OC(C)C#CC + [H]	4.273
difluoromethyl	CC#CC(CC(F)F)OC(C)=O	[CH2]C(=O)OC(C#CC)CC(F)F + [H]	4.276
2-furyl	CC#CC(Cc1ccco1)OC(C)=O	[CH2]C(=O)OC(C#CC)Cc1ccco1 + [H]	4.284

substituent	molecule	product	bond dissociation enthalpy (eV)
vinyl	C=Cc1ccc(C(C)=O)cn1	C=Cc1c[c]c(C(C)=O)cn1 + [H]	4.847
phenyl	CC(=O)c1ccc(-c2ccccc2)nc1	CC(=O)c1[c]cc(-c2ccccc2)nc1 + [H]	4.848
acetamido	CC(=O)Nc1ccc(C(C)=O)cn1	CC(=O)Nc1c[c]c(C(C)=O)cn1 + [H]	4.848
methylsulfonyl	CC(=O)c1ccc(S(C)(=O)=O)nc1	CC(=O)c1[c]cc(S(C)(=O)=O)nc1 + [H]	4.855
fluoro	CC(=O)c1ccc(F)nc1	CC(=O)c1[c]cc(F)nc1 + [H]	4.898

substituent	molecule	product	bond dissociation enthalpy (eV)
formyl	CCCCCC=O	[CH2]CCC + [CH2]C=O	3.580
acetamido	CCCCCNC(C)=O	[CH2]CCC + [CH2]NC(C)=O	3.599
ethyl	CCCCCCC	[CH2]CC + [CH2]CCC	3.846
H	CCCCC	[CH3] + [CH2]CCC	3.872
nitro	CCCCC[N+](=O)[O-]	[CH2]CCC + [CH2][N+](=O)[O-]	3.946